## Effects of one substituent (computed, isolated molecules, 298.15 K, machine-learned potential, ±0.02 eV)

### Bond dissociation enthalpy

| substituent | molecule | product | bond dissociation enthalpy (eV) |
| --- | --- | --- | --- |
| vinyl | C=CCC(O)CC1CC1 | C=C[CH]C(O)CC1CC1 + [H] | 3.771 |
| phenyl | OC(Cc1ccccc1)CC1CC1 | OC([CH]c1ccccc1)CC1CC1 + [H] | 3.924 |
| mercapto | OC(CS)CC1CC1 | OC([CH]S)CC1CC1 + [H] | 4.083 |
| acetamido | CC(=O)NCC(O)CC1CC1 | CC(=O)N[CH]C(O)CC1CC1 + [H] | 4.125 |
| methylthio | CSCC(O)CC1CC1 | CS[CH]C(O)CC1CC1 + [H] | 4.129 |
| carboxy | O=C(O)CC(O)CC1CC1 | O=C(O)[CH]C(O)CC1CC1 + [H] | 4.184 |
| peroxycarboxy | O=C(CC(O)CC1CC1)OO | O=C([CH]C(O)CC1CC1)OO + [H] | 4.185 |
| cyclopropyl | OC(CC1CC1)CC1CC1 | OC([CH]C1CC1)CC1CC1 + [H] | 4.240 |
| nitro | O=[N+]([O-])CC(O)CC1CC1 | O=[N+]([O-])[CH]C(O)CC1CC1 + [H] | 4.275 |
| isopropyl | CC(C)CC(O)CC1CC1 | CC(C)[CH]C(O)CC1CC1 + [H] | 4.349 |
| fluoro | OC(CF)CC1CC1 | OC([CH]F)CC1CC1 + [H] | 4.382 |
| trifluoromethyl | OC(CC1CC1)CC(F)(F)F | OC([CH]C(F)(F)F)CC1CC1 + [H] | 4.470 |

### Deprotonation enthalpy

| substituent | molecule | product | deprotonation enthalpy (eV) |
| --- | --- | --- | --- |
| nitro | O=C(CC(F)(F)F)NC[N+](=O)[O-] | O=C(CC(F)(F)F)N[CH-][N+](=O)[O-] | 14.741 |
| formyl | O=CCNC(=O)CC(F)(F)F | O=C[CH-]NC(=O)CC(F)(F)F | 14.965 |
| acetyl | CC(=O)CNC(=O)CC(F)(F)F | CC(=O)[CH-]NC(=O)CC(F)(F)F | 15.087 |
| carboxy | O=C(O)CNC(=O)CC(F)(F)F | O=C(O)[CH-]NC(=O)CC(F)(F)F | 15.221 |
| cyano | N#CCNC(=O)CC(F)(F)F | N#C[CH-]NC(=O)CC(F)(F)F | 15.262 |
| methoxycarbonyl | COC(=O)CNC(=O)CC(F)(F)F | COC(=O)[CH-]NC(=O)CC(F)(F)F | 15.277 |
| methylsulfonyl | CS(=O)(=O)CNC(=O)CC(F)(F)F | CS(=O)(=O)[CH-]NC(=O)CC(F)(F)F | 15.376 |
| carbamoyl | NC(=O)CNC(=O)CC(F)(F)F | NC(=O)[CH-]NC(=O)CC(F)(F)F | 15.423 |

### Proton affinity

| substituent | molecule | product | proton affinity (eV) |
| --- | --- | --- | --- |
| trifluoromethyl | Fc1ccnc(C(F)(F)F)c1 | Fc1cc[nH+]c(C(F)(F)F)c1 | 9.027 |
| hydroxy | Oc1cc(F)ccn1 | Oc1cc(F)cc[nH+]1 | 9.293 |
| mercapto | Fc1ccnc(S)c1 | Fc1cc[nH+]c(S)c1 | 9.376 |
| acetyl | CC(=O)c1cc(F)ccn1 | CC(=O)c1cc(F)cc[nH+]1 | 9.467 |
| ethynyl | C#Cc1cc(F)ccn1 | C#Cc1cc(F)cc[nH+]1 | 9.498 |
| methylthio | CSc1cc(F)ccn1 | CSc1cc(F)cc[nH+]1 | 9.567 |
| ethyl | CCc1cc(F)ccn1 | CCc1cc(F)cc[nH+]1 | 9.693 |
| isopropyl | CC(C)c1cc(F)ccn1 | CC(C)c1cc(F)cc[nH+]1 | 9.728 |
| phenyl | Fc1ccnc(-c2ccccc2)c1 | Fc1cc[nH+]c(-c2ccccc2)c1 | 9.760 |
| tert-butyl | CC(C)(C)c1cc(F)ccn1 | CC(C)(C)c1cc(F)cc[nH+]1 | 9.786 |
| benzyl | Fc1ccnc(Cc2ccccc2)c1 | Fc1cc[nH+]c(Cc2ccccc2)c1 | 9.899 |
| aminomethyl | NCc1cc(F)ccn1 | NCc1cc(F)cc[nH+]1 | 9.982 |